Calculated electron affinities of radicals (isolated molecules, 298.15 K, machine-learned potential, ±0.02 eV):

{"radical": "[O]C(=O)CC1C=CCC1", "anion": "O=C([O-])CC1C=CCC1", "electron_affinity_ev": 3.433}
{"radical": "O=C(O)[CH]C1C=CCC1", "anion": "O=C(O)[CH-]C1C=CCC1", "electron_affinity_ev": 1.794}